## Reaction energies (calculated, gas phase, 298.15 K, from a machine-learned potential, ±3 kJ/mol)

reaction	reaction enthalpy (kJ/mol)
O=C(CCl)Oc1coc(Cl)n1 + hydrogen chloride (Cl) -> CC(=O)Oc1coc(Cl)n1 + chlorine (ClCl)	92
CC(=O)Oc1nc(Cl)oc1[N+](=O)[O-] + water (O) -> CC(=O)Oc1coc(Cl)n1 + nitric acid (O[N+](=O)[O-])	82